# Isomers (computed, isolated molecules, 298.15 K)

## C8H15N2P (±2 kJ/mol)

| isomer | relative enthalpy (kJ/mol) |
| --- | --- |
| C=C(C)C[C@](N)(C#N)P(C)C | 0 |
| C=C(C)[C@](N)(C#N)CP(C)C | 3 |

## C17H30BrClN3OP (±1.4 kJ/mol)

| isomer | relative enthalpy (kJ/mol) |
| --- | --- |
| CP(C)[C@H]1CC[C@H](/N=N/[C@@]23CCC[C@@H]([C@H](Cl)CO)[C@@H]2[C@@H](Br)CC3)N1 | 0 |
| CP(C)[C@H]1CC[C@H](/N=N/[C@@]23CCC[C@@H]([C@H](Cl)CO)[C@H]2[C@@H](Br)CC3)N1 | 33 |

## C7H10N2O3 (±0.9 kJ/mol)

| isomer | relative enthalpy (kJ/mol) |
| --- | --- |
| NC(=O)[C@H]1N[C@@H]1C(=O)OC1CC1 | 0 |
| NC(=O)[C@H]1N[C@H]1C(=O)OC1CC1 | 16 |

## C4H5F3O (±0.8 kJ/mol)

| isomer | relative enthalpy (kJ/mol) |
| --- | --- |
| FC[C@H]1O[C@@H]1C(F)F | 0 |
| FC[C@H]1O[C@H]1C(F)F | 7 |